## Calculated enthalpies of homolysis (gas phase, 298.15 K, from a machine-learned potential, ±2 kJ/mol)

### CC(C)(C)N1CCC(CN)C1

bond  radicals formed                                 enthalpy of homolysis (kJ/mol)
C-C   methyl radical ([CH3]) + C[C](C)N1CCC(CN)C1     334.9
C-N   tert-butyl radical (C[C](C)C) + NCC1CC[N]C1     312.0
C-C   CC(C)(C)N1C[CH]CC1 + [CH2]N                     334.1
C-N   [CH2]C1CCN(C(C)(C)C)C1 + amino radical ([NH2])  358.9
C-H   [CH2]C(C)(C)N1CCC(CN)C1 + hydrogen atom ([H])   425.6
C-H   CC(C)(C)N1[CH]CC(CN)C1 + hydrogen atom ([H])    374.2
C-H   CC(C)(C)N1C[CH]C(CN)C1 + hydrogen atom ([H])    407.5
C-H   CC(C)(C)N1CC[C](CN)C1 + hydrogen atom ([H])     401.5
C-H   CC(C)(C)N1CCC([CH]N)C1 + hydrogen atom ([H])    385.2
N-H   CC(C)(C)N1CCC(C[NH])C1 + hydrogen atom ([H])    412.8
C-H   CC(C)(C)N1[CH]C(CN)CC1 + hydrogen atom ([H])    372.8

### CC(C)(C)N1CCC(Cc2ccccc2)C1

bond  radicals formed                                       enthalpy of homolysis (kJ/mol)
C-C   methyl radical ([CH3]) + C[C](C)N1CCC(Cc2ccccc2)C1    334.0
C-N   tert-butyl radical (C[C](C)C) + c1ccc(CC2CC[N]C2)cc1  311.3
C-C   CC(C)(C)N1C[CH]CC1 + benzyl radical ([CH2]c1ccccc1)   315.4
C-C   [CH2]C1CCN(C(C)(C)C)C1 + phenyl radical ([c]1ccccc1)  432.1
C-H   [CH2]C(C)(C)N1CCC(Cc2ccccc2)C1 + hydrogen atom ([H])  425.8
C-H   CC(C)(C)N1[CH]CC(Cc2ccccc2)C1 + hydrogen atom ([H])   371.0
C-H   CC(C)(C)N1C[CH]C(Cc2ccccc2)C1 + hydrogen atom ([H])   407.2
C-H   CC(C)(C)N1CC[C](Cc2ccccc2)C1 + hydrogen atom ([H])    400.8
C-H   CC(C)(C)N1CCC([CH]c2ccccc2)C1 + hydrogen atom ([H])   369.0
C-H   CC(C)(C)N1CCC(Cc2[c]cccc2)C1 + hydrogen atom ([H])    470.2
C-H   CC(C)(C)N1CCC(Cc2c[c]ccc2)C1 + hydrogen atom ([H])    469.9
C-H   CC(C)(C)N1CCC(Cc2cc[c]cc2)C1 + hydrogen atom ([H])    472.1
C-H   CC(C)(C)N1[CH]C(Cc2ccccc2)CC1 + hydrogen atom ([H])   372.1

### CC(C)(C)N1CCC(Cl)C1

bond  radicals formed                                enthalpy of homolysis (kJ/mol)
C-C   methyl radical ([CH3]) + C[C](C)N1CCC(Cl)C1    337.3
C-N   tert-butyl radical (C[C](C)C) + ClC1CC[N]C1    310.2
C-Cl  CC(C)(C)N1C[CH]CC1 + chlorine atom ([Cl])      346.9
C-H   [CH2]C(C)(C)N1CCC(Cl)C1 + hydrogen atom ([H])  426.5
C-H   CC(C)(C)N1[CH]CC(Cl)C1 + hydrogen atom ([H])   374.3
C-H   CC(C)(C)N1C[CH]C(Cl)C1 + hydrogen atom ([H])   404.4
C-H   CC(C)(C)N1CC[C](Cl)C1 + hydrogen atom ([H])    399.1
C-H   CC(C)(C)N1[CH]C(Cl)CC1 + hydrogen atom ([H])   350.2

### CC(C)(C)N1CCC(F)C1

bond  radicals formed                               enthalpy of homolysis (kJ/mol)
C-C   methyl radical ([CH3]) + C[C](C)N1CCC(F)C1    336.9
C-N   tert-butyl radical (C[C](C)C) + FC1CC[N]C1    313.3
C-F   CC(C)(C)N1C[CH]CC1 + fluorine atom ([F])      473.8
C-H   [CH2]C(C)(C)N1CCC(F)C1 + hydrogen atom ([H])  426.1
C-H   CC(C)(C)N1[CH]CC(F)C1 + hydrogen atom ([H])   377.7
C-H   CC(C)(C)N1C[CH]C(F)C1 + hydrogen atom ([H])   414.9
C-H   CC(C)(C)N1CC[C](F)C1 + hydrogen atom ([H])    416.8
C-H   CC(C)(C)N1[CH]C(F)CC1 + hydrogen atom ([H])   363.3

### CC(C)(C)N1CCC(O)C1

bond  radicals formed                               enthalpy of homolysis (kJ/mol)
C-C   methyl radical ([CH3]) + C[C](C)N1CCC(O)C1    338.7
C-N   tert-butyl radical (C[C](C)C) + OC1CC[N]C1    318.6
C-O   CC(C)(C)N1C[CH]CC1 + hydroxyl radical ([OH])  398.8
C-H   [CH2]C(C)(C)N1CCC(O)C1 + hydrogen atom ([H])  426.5
C-H   CC(C)(C)N1[CH]CC(O)C1 + hydrogen atom ([H])   376.4
C-H   CC(C)(C)N1C[CH]C(O)C1 + hydrogen atom ([H])   411.8
C-H   CC(C)(C)N1CC[C](O)C1 + hydrogen atom ([H])    403.0
O-H   CC(C)(C)N1CCC([O])C1 + hydrogen atom ([H])    446.2
C-H   CC(C)(C)N1[CH]C(O)CC1 + hydrogen atom ([H])   370.9

### CC(C)(C)N1CCC(S)C1

bond  radicals formed                               enthalpy of homolysis (kJ/mol)
C-C   methyl radical ([CH3]) + C[C](C)N1CCC(S)C1    335.9
C-N   tert-butyl radical (C[C](C)C) + SC1CC[N]C1    314.3
C-S   CC(C)(C)N1C[CH]CC1 + sulfanyl radical ([SH])  304.8
C-H   [CH2]C(C)(C)N1CCC(S)C1 + hydrogen atom ([H])  427.5
C-H   CC(C)(C)N1[CH]CC(S)C1 + hydrogen atom ([H])   374.9
C-H   CC(C)(C)N1C[CH]C(S)C1 + hydrogen atom ([H])   401.0
C-H   CC(C)(C)N1CC[C](S)C1 + hydrogen atom ([H])    386.5
S-H   CC(C)(C)N1CCC([S])C1 + hydrogen atom ([H])    367.2
C-H   CC(C)(C)N1[CH]C(S)CC1 + hydrogen atom ([H])   372.7